Reaction enthalpies from bond strengths, computed (gas phase, 298.15 K, bond dissociation enthalpies in kcal/mol, ±0.5 kcal/mol)

O=C1CC(O)CCN1Br + [H][H] → Br + O=C1CC(O)CCN1: ΔH -37.0 kcal/mol
  broken: Br-N in O=C1CC(O)CCN1Br 53.6, H-H in [H][H] 104.1
  formed: Br-H in Br 87.2, N-H in O=C1CC(O)CCN1 107.5

O=C1CC(S)CCN1Br + Cl → O=C1CC(S)CCN1Cl + Br: ΔH 6.4 kcal/mol
  broken: N-Br in O=C1CC(S)CCN1Br 53.8, Cl-H in Cl 103.0
  formed: N-Cl in O=C1CC(S)CCN1Cl 63.2, Br-H in Br 87.2